**Computed conformers of C#Cc1nnc(OCc2cc(NN)ccc2OC(F)(F)F)o1 (gas phase, atoms numbered as in the SMILES, hydrogens last, ±0.4 kJ/mol)**

{"conformer": "1", "shape": "N5-C6-O7-C8 6°; C6-O7-C8-C9 79°; O7-C8-C9-C10 -102°; C10-C11-N12-N13 159°; C11-N12-N13-H28 -93°", "energy_above_the_lowest_kj_per_mol": 0.00}
{"conformer": "2", "shape": "N5-C6-O7-C8 -7°; C6-O7-C8-C9 -74°; O7-C8-C9-C10 115°; C10-C11-N12-N13 -18°; C11-N12-N13-H28 -90°", "energy_above_the_lowest_kj_per_mol": 2.43}
{"conformer": "3", "shape": "N5-C6-O7-C8 1°; C6-O7-C8-C9 -179°; O7-C8-C9-C10 -3°; C10-C11-N12-N13 -23°; C11-N12-N13-H28 83°", "energy_above_the_lowest_kj_per_mol": 3.56}
{"conformer": "4", "shape": "N5-C6-O7-C8 -1°; C6-O7-C8-C9 176°; O7-C8-C9-C10 -18°; C10-C11-N12-N13 159°; C11-N12-N13-H28 83°", "energy_above_the_lowest_kj_per_mol": 3.97}
{"conformer": "5", "shape": "N5-C6-O7-C8 -2°; C6-O7-C8-C9 -176°; O7-C8-C9-C10 -105°; C10-C11-N12-N13 -160°; C11-N12-N13-H28 36°", "energy_above_the_lowest_kj_per_mol": 5.23}